Calculated acidities (gas phase, 298.15 K, machine-learned potential, ±0.5 kcal/mol):

**CC=CC(=O)CCl**

| ion formed | atom | deprotonation enthalpy (kcal/mol) |
| --- | --- | --- |
| CC=CC(=O)[CH-]Cl | C | 353.8 |

**CC=CC(=O)CO**

| ion formed | atom | deprotonation enthalpy (kcal/mol) |
| --- | --- | --- |
| CC=CC(=O)[CH-]O | C | 357.1 |
| CC=CC(=O)C[O-] | O | 369.4 |

**CC=CC(=O)Cc1ccccc1**

| ion formed | atom | deprotonation enthalpy (kcal/mol) |
| --- | --- | --- |
| CC=CC(=O)[CH-]c1ccccc1 | C | 347.0 |

**CCC(=O)C=CCC(=O)O**

| ion formed | atom | deprotonation enthalpy (kcal/mol) |
| --- | --- | --- |
| CCC(=O)C=C[CH-]C(=O)O | C | 334.5 |
| CCC(=O)C=CCC(=O)[O-] | O | 334.9 |

**CCC(=O)C=CCc1ccccc1**

| ion formed | atom | deprotonation enthalpy (kcal/mol) |
| --- | --- | --- |
| C[CH-]C(=O)C=CCc1ccccc1 | C | 359.6 |

**CCC=CC(=O)CCC#N**

| ion formed | atom | deprotonation enthalpy (kcal/mol) |
| --- | --- | --- |
| CCC=CC(=O)[CH-]CC#N | C | 351.0 |
| CCC=CC(=O)C[CH-]C#N | C | 363.8 |

**CCC=CC(=O)CCOC**

| ion formed | atom | deprotonation enthalpy (kcal/mol) |
| --- | --- | --- |
| CCC=CC(=O)[CH-]COC | C | 357.1 |

**CCC=CC(=O)CCc1ccccc1**

| ion formed | atom | deprotonation enthalpy (kcal/mol) |
| --- | --- | --- |
| CCC=CC(=O)[CH-]Cc1ccccc1 | C | 357.5 |

**CCC=CC(=O)CF**

| ion formed | atom | deprotonation enthalpy (kcal/mol) |
| --- | --- | --- |
| CCC=CC(=O)[CH-]F | C | 360.5 |

**CCC=CC(=O)COC(C)=O**

| ion formed | atom | deprotonation enthalpy (kcal/mol) |
| --- | --- | --- |
| [CH2-]C(=O)OCC(=O)C=CCC | C | 363.0 |

**CCCC(=O)C=CCOC**

| ion formed | atom | deprotonation enthalpy (kcal/mol) |
| --- | --- | --- |
| CC[CH-]C(=O)C=CCOC | C | 360.7 |